## Conformers, calculated (gas phase, atoms numbered as in the SMILES, hydrogens last, from a machine-learned potential, ±0.1 kcal/mol)

### CC(=O)c1ncc2c(n1)[C@@H](F)CC2

{"conformer": "1", "shape": "C1-C2-C4-N5 177°", "delta_e_kcal_per_mol": 0.00}
{"conformer": "2", "shape": "C1-C2-C4-N5 2°", "delta_e_kcal_per_mol": 0.01}
{"conformer": "3", "shape": "C1-C2-C4-N5 178°", "delta_e_kcal_per_mol": 0.75}
{"conformer": "4", "shape": "C1-C2-C4-N5 2°", "delta_e_kcal_per_mol": 1.09}

### CC(=O)c1ncc2cc[nH]c2c1C(=O)Oc1nc(S(N)(=O)=O)c[nH]1

{"conformer": "1", "shape": "C1-C2-C4-N5 24°; C11-C12-C13-O14 44°; C12-C13-O15-C16 -163°; C13-O15-C16-N17 -103°; N17-C18-S19-N20 54°; hydrogen bond N24-H···O3 2.10 Å", "delta_e_kcal_per_mol": 0.00}
{"conformer": "2", "shape": "C1-C2-C4-N5 34°; C11-C12-C13-O14 35°; C12-C13-O15-C16 -175°; C13-O15-C16-N17 -178°; N17-C18-S19-N20 52°; hydrogen bond N24-H···O14 2.05 Å", "delta_e_kcal_per_mol": 2.54}
{"conformer": "3", "shape": "C1-C2-C4-N5 45°; C11-C12-C13-O14 -147°; C12-C13-O15-C16 -170°; C13-O15-C16-N17 159°; N17-C18-S19-N20 -64°; hydrogen bond N24-H···O14 2.11 Å", "delta_e_kcal_per_mol": 3.34}
{"conformer": "4", "shape": "C1-C2-C4-N5 -28°; C11-C12-C13-O14 -41°; C12-C13-O15-C16 173°; C13-O15-C16-N17 175°; N17-C18-S19-N20 62°; hydrogen bond N24-H···O14 2.07 Å", "delta_e_kcal_per_mol": 3.37}

### CC(=O)c1nccc(S(=O)(=O)c2[nH]nnc2NB(O)O)c1N

{"conformer": "1", "shape": "C1-C2-C4-N5 1°; C7-C8-S9-O10 141°; C8-S9-C12-N13 -64°; N15-C16-N17-B18 1°; C16-N17-B18-O19 0°; hydrogen bond N17-H···O11 2.24 Å; hydrogen bond O19-H···N15 1.96 Å; hydrogen bond N22-H···O10 2.06 Å; hydrogen bond N22-H···O3 1.88 Å", "delta_e_kcal_per_mol": 0.00}
{"conformer": "2", "shape": "C1-C2-C4-N5 3°; C7-C8-S9-O10 20°; C8-S9-C12-N13 120°; N15-C16-N17-B18 0°; C16-N17-B18-O19 -179°; hydrogen bond O20-H···N15 1.95 Å; hydrogen bond N22-H···O11 1.99 Å; hydrogen bond N22-H···O3 1.87 Å", "delta_e_kcal_per_mol": 1.56}
{"conformer": "3", "shape": "C1-C2-C4-N5 1°; C7-C8-S9-O10 138°; C8-S9-C12-N13 69°; N15-C16-N17-B18 -4°; C16-N17-B18-O19 -180°; hydrogen bond N17-H···O10 2.26 Å; hydrogen bond O20-H···N15 1.97 Å; hydrogen bond N22-H···O3 1.87 Å; hydrogen bond N22-H···O10 2.16 Å", "delta_e_kcal_per_mol": 2.02}
{"conformer": "4", "shape": "C1-C2-C4-N5 -1°; C7-C8-S9-O10 -6°; C8-S9-C12-N13 134°; N15-C16-N17-B18 134°; C16-N17-B18-O19 6°; hydrogen bond N22-H···O3 1.88 Å; hydrogen bond N22-H···O11 2.13 Å", "delta_e_kcal_per_mol": 12.34}

### CC(=O)c1nccc2c(CN)ccc(OCC3CCCC3)c12

{"conformer": "1", "shape": "C1-C2-C4-N5 79°; C8-C9-C10-N11 65°; C9-C10-N11-H30 176°; C13-C14-O15-C16 0°; C14-O15-C16-C17 178°", "delta_e_kcal_per_mol": 0.00}
{"conformer": "2", "shape": "C1-C2-C4-N5 79°; C8-C9-C10-N11 73°; C9-C10-N11-H30 58°; C13-C14-O15-C16 1°; C14-O15-C16-C17 178°", "delta_e_kcal_per_mol": 0.14}
{"conformer": "3", "shape": "C1-C2-C4-N5 67°; C8-C9-C10-N11 173°; C9-C10-N11-H30 171°; C13-C14-O15-C16 4°; C14-O15-C16-C17 173°", "delta_e_kcal_per_mol": 0.29}
{"conformer": "4", "shape": "C1-C2-C4-N5 -74°; C8-C9-C10-N11 81°; C9-C10-N11-H30 -54°; C13-C14-O15-C16 -4°; C14-O15-C16-C17 179°", "delta_e_kcal_per_mol": 0.94}
{"conformer": "5", "shape": "C1-C2-C4-N5 68°; C8-C9-C10-N11 -68°; C9-C10-N11-H30 -59°; C13-C14-O15-C16 62°; C14-O15-C16-C17 -158°", "delta_e_kcal_per_mol": 1.63}